# Computed conformers (gas phase, atoms numbered as in the SMILES, hydrogens last, ±0.4 kJ/mol)

## COCN(C)/C=C/CCl

conformer	shape	ΔE (kJ/mol)
1	C1-O2-C3-N4 67°; O2-C3-N4-C5 61°; C3-N4-C6-C7 159°; C6-C7-C8-Cl9 109°	0.00
2	C1-O2-C3-N4 -67°; O2-C3-N4-C5 -61°; C3-N4-C6-C7 -160°; C6-C7-C8-Cl9 107°	0.82
3	C1-O2-C3-N4 -66°; O2-C3-N4-C5 -69°; C3-N4-C6-C7 160°; C6-C7-C8-Cl9 111°	4.28
4	C1-O2-C3-N4 -178°; O2-C3-N4-C5 68°; C3-N4-C6-C7 155°; C6-C7-C8-Cl9 -107°	4.99
5	C1-O2-C3-N4 -178°; O2-C3-N4-C5 69°; C3-N4-C6-C7 156°; C6-C7-C8-Cl9 113°	6.14

## COCN(C)/C=C/CF

conformer	shape	ΔE (kJ/mol)
1	C1-O2-C3-N4 66°; O2-C3-N4-C5 62°; C3-N4-C6-C7 160°; C6-C7-C8-F9 -107°	0.00
2	C1-O2-C3-N4 -178°; O2-C3-N4-C5 69°; C3-N4-C6-C7 157°; C6-C7-C8-F9 112°	5.38
3	C1-O2-C3-N4 67°; O2-C3-N4-C5 60°; C3-N4-C6-C7 158°; C6-C7-C8-F9 5°	7.32
4	C1-O2-C3-N4 -67°; O2-C3-N4-C5 150°; C3-N4-C6-C7 -155°; C6-C7-C8-F9 110°	9.12
5	C1-O2-C3-N4 -66°; O2-C3-N4-C5 139°; C3-N4-C6-C7 -162°; C6-C7-C8-F9 -111°	9.24

## COCN(C)/C=C\CF

conformer	shape	ΔE (kJ/mol)
1	C1-O2-C3-N4 66°; O2-C3-N4-C5 64°; C3-N4-C6-C7 165°; C6-C7-C8-F9 80°	0.00
2	C1-O2-C3-N4 -65°; O2-C3-N4-C5 -64°; C3-N4-C6-C7 180°; C6-C7-C8-F9 85°	1.54
3	C1-O2-C3-N4 180°; O2-C3-N4-C5 -73°; C3-N4-C6-C7 -4°; C6-C7-C8-F9 86°	2.18
4	C1-O2-C3-N4 69°; O2-C3-N4-C5 51°; C3-N4-C6-C7 -46°; C6-C7-C8-F9 93°	5.73
5	C1-O2-C3-N4 -63°; O2-C3-N4-C5 112°; C3-N4-C6-C7 15°; C6-C7-C8-F9 -86°	6.76

## COCN(C)/C=C/F

conformer	shape	ΔE (kJ/mol)
1	C1-O2-C3-N4 69°; O2-C3-N4-C5 58°; C3-N4-C6-C7 153°	0.00
2	C1-O2-C3-N4 -68°; O2-C3-N4-C5 -68°; C3-N4-C6-C7 142°	1.92
3	C1-O2-C3-N4 180°; O2-C3-N4-C5 -66°; C3-N4-C6-C7 -147°	2.77
4	C1-O2-C3-N4 68°; O2-C3-N4-C5 -160°; C3-N4-C6-C7 145°	6.30

## COCN(C)/C=C\F

conformer	shape	ΔE (kJ/mol)
1	C1-O2-C3-N4 -67°; O2-C3-N4-C5 -59°; C3-N4-C6-C7 -161°	0.00
2	C1-O2-C3-N4 -178°; O2-C3-N4-C5 68°; C3-N4-C6-C7 161°	3.15
3	C1-O2-C3-N4 69°; O2-C3-N4-C5 57°; C3-N4-C6-C7 -14°	3.92
4	C1-O2-C3-N4 -67°; O2-C3-N4-C5 160°; C3-N4-C6-C7 -161°	5.13
5	C1-O2-C3-N4 65°; O2-C3-N4-C5 -128°; C3-N4-C6-C7 -8°	14.77

## COCN(C)/C=C/c1ccc(C#N)cc1

conformer	shape	ΔE (kJ/mol)
1	C1-O2-C3-N4 68°; O2-C3-N4-C5 62°; C3-N4-C6-C7 161°; C6-C7-C8-C9 -14°	0.00
2	C1-O2-C3-N4 67°; O2-C3-N4-C5 62°; C3-N4-C6-C7 159°; C6-C7-C8-C9 162°	0.05
3	C1-O2-C3-N4 177°; O2-C3-N4-C5 -69°; C3-N4-C6-C7 -156°; C6-C7-C8-C9 -166°	5.00
4	C1-O2-C3-N4 -178°; O2-C3-N4-C5 70°; C3-N4-C6-C7 154°; C6-C7-C8-C9 163°	5.00